Enthalpies of homolysis, computed (isolated molecules, 298.15 K, from a machine-learned potential, ±0.5 kcal/mol)

COCCSCCOC

| bond | radicals formed | enthalpy of homolysis (kcal/mol) |
| --- | --- | --- |
| C-H | [CH2]OCCSCCOC + hydrogen atom ([H]) | 96.0 |
| C-H | CO[CH]CSCCOC + hydrogen atom ([H]) | 93.4 |
| C-H | COC[CH]SCCOC + hydrogen atom ([H]) | 92.7 |
| C-O | methoxy radical (C[O]) + [CH2]CSCCOC | 84.2 |
| C-O | methyl radical ([CH3]) + COCCSCC[O] | 82.7 |
| C-C | [CH2]OC + [CH2]SCCOC | 78.1 |
| C-S | [CH2]COC + COCC[S] | 73.2 |

N#CCC=CCCl

| bond | radicals formed | enthalpy of homolysis (kcal/mol) |
| --- | --- | --- |
| C-H | N#CC[C]=CCCl + hydrogen atom ([H]) | 111.2 |
| C-H | N#CCC=[C]CCl + hydrogen atom ([H]) | 109.5 |
| C-C | [C]#N + [CH2]C=CCCl | 105.1 |
| C-C | [CH]=CCC#N + [CH2]Cl | 100.3 |
| C-C | [CH2]C#N + [CH]=CCCl | 94.5 |
| C-H | N#CCC=C[CH]Cl + hydrogen atom ([H]) | 84.0 |
| C-H | N#C[CH]C=CCCl + hydrogen atom ([H]) | 81.7 |
| C-Cl | [CH2]C=CCC#N + chlorine atom ([Cl]) | 69.6 |

O=CCCCC=O

| bond | radicals formed | enthalpy of homolysis (kcal/mol) |
| --- | --- | --- |
| C-H | O=CC[CH]CC=O + hydrogen atom ([H]) | 99.9 |
| C-H | O=C[CH]CCC=O + hydrogen atom ([H]) | 90.8 |
| C-H | O=[C]CCCC=O + hydrogen atom ([H]) | 89.5 |
| C-C | formyl radical ([CH]=O) + [CH2]CCC=O | 84.6 |
| C-C | [CH2]C=O + [CH2]CC=O | 83.4 |

NNc1ocnc1F

| bond | radicals formed | enthalpy of homolysis (kcal/mol) |
| --- | --- | --- |
| C-F | NNc1[c]nco1 + fluorine atom ([F]) | 128.5 |
| C-H | NNc1o[c]nc1F + hydrogen atom ([H]) | 118.4 |
| C-N | [NH]N + Fc1[c]ocn1 | 92.8 |
| N-H | [NH]Nc1ocnc1F + hydrogen atom ([H]) | 84.0 |
| N-H | N[N]c1ocnc1F + hydrogen atom ([H]) | 69.7 |
| N-N | amino radical ([NH2]) + [NH]c1ocnc1F | 42.1 |

C=CCSSCCC#N

| bond | radicals formed | enthalpy of homolysis (kcal/mol) |
| --- | --- | --- |
| C-C | [CH2]CSSCC=C + [C]#N | 119.7 |
| C-H | [CH]=CCSSCCC#N + hydrogen atom ([H]) | 112.0 |
| C-H | C=[C]CSSCCC#N + hydrogen atom ([H]) | 109.1 |
| C-C | vinyl radical ([CH]=C) + [CH2]SSCCC#N | 96.2 |
| C-H | C=CCSS[CH]CC#N + hydrogen atom ([H]) | 95.1 |
| C-H | C=CCSSC[CH]C#N + hydrogen atom ([H]) | 92.7 |
| C-H | C=C[CH]SSCCC#N + hydrogen atom ([H]) | 83.7 |
| C-C | [CH2]SSCC=C + [CH2]C#N | 77.7 |
| S-S | C=CC[S] + N#CCC[S] | 67.8 |
| C-S | C=CCS[S] + [CH2]CC#N | 60.7 |
| C-S | allyl radical ([CH2]C=C) + N#CCCS[S] | 46.6 |

C=CCN(C)C(=O)CS

| bond | radicals formed | enthalpy of homolysis (kcal/mol) |
| --- | --- | --- |
| C-H | [CH]=CCN(C)C(=O)CS + hydrogen atom ([H]) | 111.5 |
| C-H | C=[C]CN(C)C(=O)CS + hydrogen atom ([H]) | 108.9 |
| C-H | [CH2]N(CC=C)C(=O)CS + hydrogen atom ([H]) | 93.2 |
| C-C | vinyl radical ([CH]=C) + [CH2]N(C)C(=O)CS | 93.1 |
| C-N | C=CC[N]C + O=[C]CS | 91.6 |
| C-N | C=CC[N]C(=O)CS + methyl radical ([CH3]) | 89.6 |
| S-H | C=CCN(C)C(=O)C[S] + hydrogen atom ([H]) | 87.2 |
| C-H | C=CCN(C)C(=O)[CH]S + hydrogen atom ([H]) | 84.8 |
| C-H | C=C[CH]N(C)C(=O)CS + hydrogen atom ([H]) | 83.6 |
| C-C | C=CCN(C)[C]=O + [CH2]S | 78.6 |
| C-N | allyl radical ([CH2]C=C) + C[N]C(=O)CS | 75.2 |
| C-S | [CH2]C(=O)N(C)CC=C + sulfanyl radical ([SH]) | 70.5 |

OCc1c[nH]c(O)n1

| bond | radicals formed | enthalpy of homolysis (kcal/mol) |
| --- | --- | --- |
| C-H | OCc1[c][nH]c(O)n1 + hydrogen atom ([H]) | 121.2 |
| C-O | OCc1c[nH][c]n1 + hydroxyl radical ([OH]) | 119.4 |
| C-C | [CH2]O + Oc1n[c]c[nH]1 | 106.9 |
| O-H | [O]Cc1c[nH]c(O)n1 + hydrogen atom ([H]) | 105.6 |
| N-H | OCC1=C[N]C(O)=N1 + hydrogen atom ([H]) | 85.8 |
| C-H | O[CH]c1c[nH]c(O)n1 + hydrogen atom ([H]) | 82.7 |
| C-O | hydroxyl radical ([OH]) + [CH2]c1c[nH]c(O)n1 | 82.1 |
| O-H | [O]c1nc(CO)c[nH]1 + hydrogen atom ([H]) | 77.0 |

CCCNC(=O)C(N)N

| bond | radicals formed | enthalpy of homolysis (kcal/mol) |
| --- | --- | --- |
| N-H | CCC[N]C(=O)C(N)N + hydrogen atom ([H]) | 110.4 |
| C-H | [CH2]CCNC(=O)C(N)N + hydrogen atom ([H]) | 101.4 |
| N-H | CCCNC(=O)C([NH])N + hydrogen atom ([H]) | 100.5 |
| C-N | CCC[NH] + NC(N)[C]=O | 100.0 |
| C-N | [CH2]CC + [NH]C(=O)C(N)N | 99.8 |
| C-H | C[CH]CNC(=O)C(N)N + hydrogen atom ([H]) | 99.2 |
| C-H | CC[CH]NC(=O)C(N)N + hydrogen atom ([H]) | 94.4 |
| C-C | methyl radical ([CH3]) + [CH2]CNC(=O)C(N)N | 90.4 |
| C-C | CCCN[C]=O + N[CH]N | 83.4 |
| C-H | CCCNC(=O)[C](N)N + hydrogen atom ([H]) | 82.4 |
| C-C | ethyl radical ([CH2]C) + [CH2]NC(=O)C(N)N | 82.3 |
| C-N | CCCNC(=O)[CH]N + amino radical ([NH2]) | 78.9 |